## Acidities, computed (isolated molecules, 298.15 K, ±0.5 kcal/mol)

### O=C(C=CCF)CBr

ion formed	atom	deprotonation enthalpy (kcal/mol)
O=C(C=CCF)[CH-]Br	C	350.2

### CCC(C)=CCN

ion formed	atom	deprotonation enthalpy (kcal/mol)
CCC(C)=CC[NH-]	N	394.6

### N#CC1CN(O)CCO1

ion formed	atom	deprotonation enthalpy (kcal/mol)
N#CC1CN([O-])CCO1	O	359.6
N#C[C-]1CN(O)CCO1	C	367.6

### N#CCC=CC(=O)CO

ion formed	atom	deprotonation enthalpy (kcal/mol)
N#C[CH-]C=CC(=O)CO	C	326.3
N#CCC=CC(=O)[CH-]O	C	343.8
N#CCC=CC(=O)C[O-]	O	360.2